Computed conformers (gas phase, atoms numbered as in the SMILES, hydrogens last, machine-learned potential, ±0.1 kcal/mol)

CS/C=C\[C@@H]1C[C@@H]1C

| conformer | shape | energy above the lowest (kcal/mol) |
| --- | --- | --- |
| 1 | C1-S2-C3-C4 156°; C3-C4-C5-C6 -160° | 0.00 |
| 2 | C1-S2-C3-C4 170°; C3-C4-C5-C6 165° | 0.46 |
| 3 | C1-S2-C3-C4 -178°; C3-C4-C5-C6 -59° | 0.91 |

COc1ccc(C(=O)C(=O)C(C)=O)cc1

| conformer | shape | energy above the lowest (kcal/mol) |
| --- | --- | --- |
| 1 | C1-O2-C3-C4 1°; C5-C6-C7-O8 -178°; C6-C7-C9-O10 54°; C7-C9-C11-C12 -143° | 0.00 |
| 2 | C1-O2-C3-C4 180°; C5-C6-C7-O8 -179°; C6-C7-C9-O10 58°; C7-C9-C11-C12 -147° | 0.15 |